Enthalpies of isomers, calculated (isolated molecules, 298.15 K, from a machine-learned potential, ±0.9 kJ/mol):

C10H14N2O2

| isomer | enthalpy above the lowest of these (kJ/mol) |
| --- | --- |
| COCC/C(=N/O)c1ccc(N)cc1 | 10 |
| COCC/C(=N\O)c1ccc(N)cc1 | 0 |

C11H16N4O3

| isomer | enthalpy above the lowest of these (kJ/mol) |
| --- | --- |
| CCOc1nnc2c(n1)[C@H]([N+](=O)[O-])C[C@H](CC)C2 | 3 |
| CCOc1nnc2c(n1)[C@H]([N+](=O)[O-])C[C@@H](CC)C2 | 0 |

C9H14N2S

| isomer | enthalpy above the lowest of these (kJ/mol) |
| --- | --- |
| NC[C@H]1CCc2sccc2[C@@H]1N | 1 |
| NC[C@H]1CCc2sccc2[C@H]1N | 0 |

C8H16NP

| isomer | enthalpy above the lowest of these (kJ/mol) |
| --- | --- |
| CN(C)/C=C\C=C/P(C)C | 25 |
| CN(C)/C=C\C=C\P(C)C | 19 |
| CN(C)/C=C/C=C\P(C)C | 3 |
| CN(C)/C=C/C=C/P(C)C | 0 |

C10H19NO2

| isomer | enthalpy above the lowest of these (kJ/mol) |
| --- | --- |
| COC(=O)[C@H]1CCC[C@@H](C)CNC1 | 4 |
| COC(=O)[C@H]1CCC[C@H](C)CNC1 | 0 |

C5H10NO2P

| isomer | enthalpy above the lowest of these (kJ/mol) |
| --- | --- |
| CP(C)/C=N\C(=O)CO | 6 |
| CP(C)/C=N/C(=O)CO | 0 |